Bond strengths of C[Si](C)(C)CNC(=O)CCc1ccccc1, computed (isolated molecules, 298.15 K, ±3 kJ/mol):

bond: radicals formed, bond dissociation enthalpy (kJ/mol)
C-Si: [CH3] + C[Si](C)CNC(=O)CCc1ccccc1, 387
C-Si: C[Si](C)C + [CH2]NC(=O)CCc1ccccc1, 350
C-N: [CH2][Si](C)(C)C + [NH]C(=O)CCc1ccccc1, 392
C-N: C[Si](C)(C)C[NH] + O=[C]CCc1ccccc1, 398
C-C: C[Si](C)(C)CN[C]=O + [CH2]Cc1ccccc1, 380
C-C: [CH2]C(=O)NC[Si](C)(C)C + [CH2]c1ccccc1, 321
C-C: [CH2]CC(=O)NC[Si](C)(C)C + [c]1ccccc1, 442
C-H: [CH2][Si](C)(C)CNC(=O)CCc1ccccc1 + [H], 423
C-H: C[Si](C)(C)[CH]NC(=O)CCc1ccccc1 + [H], 370
N-H: C[Si](C)(C)C[N]C(=O)CCc1ccccc1 + [H], 423
C-H: C[Si](C)(C)CNC(=O)[CH]Cc1ccccc1 + [H], 400
C-H: C[Si](C)(C)CNC(=O)C[CH]c1ccccc1 + [H], 372
C-H: C[Si](C)(C)CNC(=O)CCc1[c]cccc1 + [H], 471
C-H: C[Si](C)(C)CNC(=O)CCc1c[c]ccc1 + [H], 471
C-H: C[Si](C)(C)CNC(=O)CCc1cc[c]cc1 + [H], 472